# Geometry of COC(=O)[C@H](O)C(=O)Cc1ccc(F)cc1, C11H11FO4, computed (isolated molecules, Å, at the energy minimum)

Rotational constants (GHz): 0.843, 0.400, 0.358

27
COC(=O)[C@H](O)C(=O)Cc1ccc(F)cc1 C11H11FO4
O 1.5471 2.2696 1.4127
H -2.0894 -1.4975 -2.3643
O -1.4082 1.1601 2.7415
C -1.2704 -0.8360 -2.1249
H 2.2178 -2.3907 0.5189
H -1.5051 2.1992 0.4839
C -0.4749 2.1272 0.1431
H -0.1594 3.0844 -0.2673
C -0.0514 -0.9925 -2.7547
H 1.9679 -0.3341 -2.9975
H 1.7171 1.4786 -1.3058
H 0.5872 0.9019 3.2193
C -0.0692 -0.5890 1.8423
O -1.0573 -1.2827 1.8337
C 0.4325 1.8162 1.3138
O 1.1280 -0.9505 1.4143
C 1.0327 -0.1751 -2.4817
C 1.1861 -2.2586 0.8205
F 0.0916 -1.9747 -3.6601
H -1.9230 0.3478 2.6363
H 0.8929 -3.0116 1.5463
C -1.4050 0.1847 -1.1874
H 0.5228 -2.2978 -0.0397
C -0.3405 1.0316 -0.8914
C 0.8793 0.8364 -1.5437
H -2.3509 0.3159 -0.6795
C -0.0982 0.8373 2.3712